## Conformers, calculated (gas phase, atoms numbered as in the SMILES, hydrogens last, machine-learned potential, ±0.004 eV)

### C#Cc1nnc2c(C(=C)C(C)C)nnnc2c1/C=N\O

conformer: shape, ΔE (eV)
1: C6-C7-C8-C9 37°; C7-C8-C10-C11 65°; C16-C17-C18-N19 -121°; C18-N19-O20-H32 -180°, 0.000
2: C6-C7-C8-C9 37°; C7-C8-C10-C11 66°; C16-C17-C18-N19 120°; C18-N19-O20-H32 180°, 0.001
3: C6-C7-C8-C9 -136°; C7-C8-C10-C11 54°; C16-C17-C18-N19 120°; C18-N19-O20-H32 180°, 0.023
4: C6-C7-C8-C9 -134°; C7-C8-C10-C11 55°; C16-C17-C18-N19 -121°; C18-N19-O20-H32 -180°, 0.025
5: C6-C7-C8-C9 28°; C7-C8-C10-C11 147°; C16-C17-C18-N19 -121°; C18-N19-O20-H32 -180°, 0.037

### C#Cc1nnc2c(C)nc(NC(=O)c3cccnc3)cc2n1

1: N9-C10-N11-C12 -178°; C10-N11-C12-O13 2°; N11-C12-C14-C15 -160°, 0.000
2: N9-C10-N11-C12 -177°; C10-N11-C12-O13 1°; N11-C12-C14-C15 27°, 0.033
3: N9-C10-N11-C12 174°; C10-N11-C12-O13 153°; N11-C12-C14-C15 -39°, 0.251
4: N9-C10-N11-C12 13°; C10-N11-C12-O13 -151°; N11-C12-C14-C15 -151°, 0.276
5: N9-C10-N11-C12 -13°; C10-N11-C12-O13 150°; N11-C12-C14-C15 -33°, 0.304

### C#Cc1nnc2c(S(C)(=O)=O)c(C(=O)O)ccc2c1OC/C=N/O

1: C6-C7-S8-C9 -60°; C7-C12-C13-O14 -98°; C12-C13-O15-H29 180°; C18-C19-O20-C21 112°; C19-O20-C21-C22 -73°, 0.000
2: C6-C7-S8-C9 61°; C7-C12-C13-O14 97°; C12-C13-O15-H29 -180°; C18-C19-O20-C21 114°; C19-O20-C21-C22 -74°, 0.006
3: C6-C7-S8-C9 67°; C7-C12-C13-O14 -109°; C12-C13-O15-H29 -180°; C18-C19-O20-C21 -111°; C19-O20-C21-C22 73°, 0.010
4: C6-C7-S8-C9 62°; C7-C12-C13-O14 95°; C12-C13-O15-H29 -180°; C18-C19-O20-C21 152°; C19-O20-C21-C22 -155°, 0.016
5: C6-C7-S8-C9 63°; C7-C12-C13-O14 93°; C12-C13-O15-H29 -180°; C18-C19-O20-C21 -81°; C19-O20-C21-C22 -70°, 0.035

### C#Cc1nnc2c(S(C)(=O)=O)c(C(=O)O)ccc2c1OC/C=N\O

1: C6-C7-S8-C9 64°; C7-C12-C13-O14 90°; C12-C13-O15-H29 -179°; C18-C19-O20-C21 166°; C19-O20-C21-C22 -169°, 0.000
2: C6-C7-S8-C9 60°; C7-C12-C13-O14 99°; C12-C13-O15-H29 180°; C18-C19-O20-C21 -177°; C19-O20-C21-C22 176°, 0.000
3: C6-C7-S8-C9 60°; C7-C12-C13-O14 99°; C12-C13-O15-H29 180°; C18-C19-O20-C21 -145°; C19-O20-C21-C22 -113°, 0.008
4: C6-C7-S8-C9 63°; C7-C12-C13-O14 94°; C12-C13-O15-H29 -180°; C18-C19-O20-C21 -117°; C19-O20-C21-C22 179°, 0.023
5: C6-C7-S8-C9 68°; C7-C12-C13-O14 -112°; C12-C13-O15-H29 -180°; C18-C19-O20-C21 114°; C19-O20-C21-C22 -75°, 0.063

### C#Cc1nncc(C(C)C)c1C(=O)Oc1cnc(Br)nc1

1: C6-C7-C8-C9 84°; C7-C11-C12-O13 61°; C11-C12-O14-C15 -172°; C12-O14-C15-C16 55°, 0.000
2: C6-C7-C8-C9 78°; C7-C11-C12-O13 61°; C11-C12-O14-C15 -173°; C12-O14-C15-C16 55°, 0.001
3: C6-C7-C8-C9 57°; C7-C11-C12-O13 -65°; C11-C12-O14-C15 173°; C12-O14-C15-C16 128°, 0.005
4: C6-C7-C8-C9 -21°; C7-C11-C12-O13 -60°; C11-C12-O14-C15 174°; C12-O14-C15-C16 -55°, 0.008
5: C6-C7-C8-C9 -99°; C7-C11-C12-O13 -71°; C11-C12-O14-C15 177°; C12-O14-C15-C16 130°, 0.024

### C#Cc1nncc(Cc2ccc(Cc3nnno3)nc2)c1C(F)F

1: C6-C7-C8-C9 33°; C7-C8-C9-C10 72°; C11-C12-C13-C14 59°; C12-C13-C14-N15 -98°; C7-C21-C22-F23 65°, 0.000
2: C6-C7-C8-C9 59°; C7-C8-C9-C10 -111°; C11-C12-C13-C14 -59°; C12-C13-C14-N15 98°; C7-C21-C22-F23 59°, 0.006
3: C6-C7-C8-C9 61°; C7-C8-C9-C10 -103°; C11-C12-C13-C14 57°; C12-C13-C14-N15 -95°; C7-C21-C22-F23 58°, 0.010
4: C6-C7-C8-C9 -16°; C7-C8-C9-C10 95°; C11-C12-C13-C14 58°; C12-C13-C14-N15 -93°; C7-C21-C22-F23 53°, 0.013
5: C6-C7-C8-C9 64°; C7-C8-C9-C10 57°; C11-C12-C13-C14 -79°; C12-C13-C14-N15 10°; C7-C21-C22-F23 58°, 0.015